**Calculated effects of one substituent (isolated molecules, 298.15 K, ±2 kJ/mol)**

Bond dissociation enthalpy

{"substituent": "tert-butyl", "molecule": "CC(C)(C)C(NC(=O)c1ccccc1)C1CC1", "product": "CC(C)(C)C(N[C]=O)C1CC1 + [c]1ccccc1", "bond_dissociation_enthalpy_kj_per_mol": 422.8}
{"substituent": "methylthio", "molecule": "CSC(NC(=O)c1ccccc1)C1CC1", "product": "CSC(N[C]=O)C1CC1 + [c]1ccccc1", "bond_dissociation_enthalpy_kj_per_mol": 423.4}
{"substituent": "acetamido", "molecule": "CC(=O)NC(NC(=O)c1ccccc1)C1CC1", "product": "CC(=O)NC(N[C]=O)C1CC1 + [c]1ccccc1", "bond_dissociation_enthalpy_kj_per_mol": 425.8}
{"substituent": "chloro", "molecule": "O=C(NC(Cl)C1CC1)c1ccccc1", "product": "O=[C]NC(Cl)C1CC1 + [c]1ccccc1", "bond_dissociation_enthalpy_kj_per_mol": 426.1}
{"substituent": "methoxycarbonyl", "molecule": "COC(=O)C(NC(=O)c1ccccc1)C1CC1", "product": "COC(=O)C(N[C]=O)C1CC1 + [c]1ccccc1", "bond_dissociation_enthalpy_kj_per_mol": 426.2}
{"substituent": "acetoxy", "molecule": "CC(=O)OC(NC(=O)c1ccccc1)C1CC1", "product": "CC(=O)OC(N[C]=O)C1CC1 + [c]1ccccc1", "bond_dissociation_enthalpy_kj_per_mol": 426.2}
{"substituent": "carboxy", "molecule": "O=C(NC(C(=O)O)C1CC1)c1ccccc1", "product": "O=[C]NC(C(=O)O)C1CC1 + [c]1ccccc1", "bond_dissociation_enthalpy_kj_per_mol": 426.7}
{"substituent": "formyl", "molecule": "O=CC(NC(=O)c1ccccc1)C1CC1", "product": "O=[C]NC(C=O)C1CC1 + [c]1ccccc1", "bond_dissociation_enthalpy_kj_per_mol": 427.3}
{"substituent": "carbamoyl", "molecule": "NC(=O)C(NC(=O)c1ccccc1)C1CC1", "product": "NC(=O)C(N[C]=O)C1CC1 + [c]1ccccc1", "bond_dissociation_enthalpy_kj_per_mol": 427.6}
{"substituent": "cyano", "molecule": "N#CC(NC(=O)c1ccccc1)C1CC1", "product": "N#CC(N[C]=O)C1CC1 + [c]1ccccc1", "bond_dissociation_enthalpy_kj_per_mol": 428.0}
{"substituent": "hydroxymethyl", "molecule": "O=C(NC(CO)C1CC1)c1ccccc1", "product": "O=[C]NC(CO)C1CC1 + [c]1ccccc1", "bond_dissociation_enthalpy_kj_per_mol": 428.2}
{"substituent": "hydroxy", "molecule": "O=C(NC(O)C1CC1)c1ccccc1", "product": "O=[C]NC(O)C1CC1 + [c]1ccccc1", "bond_dissociation_enthalpy_kj_per_mol": 429.6}

{"substituent": "vinyl", "molecule": "C=CCSCN", "product": "C=C[CH]SCN + [H]", "bond_dissociation_enthalpy_kj_per_mol": 343.6}
{"substituent": "isopropenyl", "molecule": "C=C(C)CSCN", "product": "C=C(C)[CH]SCN + [H]", "bond_dissociation_enthalpy_kj_per_mol": 344.6}
{"substituent": "acetyl", "molecule": "CC(=O)CSCN", "product": "CC(=O)[CH]SCN + [H]", "bond_dissociation_enthalpy_kj_per_mol": 357.5}
{"substituent": "methoxycarbonyl", "molecule": "COC(=O)CSCN", "product": "COC(=O)[CH]SCN + [H]", "bond_dissociation_enthalpy_kj_per_mol": 364.3}
{"substituent": "dimethylamino", "molecule": "CN(C)CSCN", "product": "CN(C)[CH]SCN + [H]", "bond_dissociation_enthalpy_kj_per_mol": 373.1}
{"substituent": "hydroxy", "molecule": "NCSCO", "product": "NCS[CH]O + [H]", "bond_dissociation_enthalpy_kj_per_mol": 378.0}
{"substituent": "acetamido", "molecule": "CC(=O)NCSCN", "product": "CC(=O)N[CH]SCN + [H]", "bond_dissociation_enthalpy_kj_per_mol": 378.9}
{"substituent": "methyl", "molecule": "CCSCN", "product": "C[CH]SCN + [H]", "bond_dissociation_enthalpy_kj_per_mol": 386.0}
{"substituent": "bromo", "molecule": "NCSCBr", "product": "NCS[CH]Br + [H]", "bond_dissociation_enthalpy_kj_per_mol": 388.8}
{"substituent": "H", "molecule": "CSCN", "product": "[CH2]SCN + [H]", "bond_dissociation_enthalpy_kj_per_mol": 390.6}
{"substituent": "cyanomethyl", "molecule": "N#CCCSCN", "product": "N#CC[CH]SCN + [H]", "bond_dissociation_enthalpy_kj_per_mol": 390.6}
{"substituent": "trifluoromethyl", "molecule": "NCSCC(F)(F)F", "product": "NCS[CH]C(F)(F)F + [H]", "bond_dissociation_enthalpy_kj_per_mol": 391.5}

Deprotonation enthalpy

{"substituent": "trifluoromethyl", "molecule": "CS(=O)(=O)CNC(=O)NCC(F)(F)F", "product": "CS(=O)(=O)CNC(=O)[N-]CC(F)(F)F", "deprotonation_enthalpy_kj_per_mol": 1401.6}
{"substituent": "mercapto", "molecule": "CS(=O)(=O)CNC(=O)NCS", "product": "CS(=O)(=O)CNC(=O)[N-]CS", "deprotonation_enthalpy_kj_per_mol": 1410.9}
{"substituent": "formyl", "molecule": "CS(=O)(=O)CNC(=O)NCC=O", "product": "CS(=O)(=O)CNC(=O)[N-]CC=O", "deprotonation_enthalpy_kj_per_mol": 1414.2}
{"substituent": "acetoxy", "molecule": "CC(=O)OCNC(=O)NCS(C)(=O)=O", "product": "CC(=O)OC[N-]C(=O)NCS(C)(=O)=O", "deprotonation_enthalpy_kj_per_mol": 1420.9}
{"substituent": "acetyl", "molecule": "CC(=O)CNC(=O)NCS(C)(=O)=O", "product": "CC(=O)C[N-]C(=O)NCS(C)(=O)=O", "deprotonation_enthalpy_kj_per_mol": 1423.0}
{"substituent": "hydroxy", "molecule": "CS(=O)(=O)CNC(=O)NCO", "product": "CS(=O)(=O)CNC(=O)[N-]CO", "deprotonation_enthalpy_kj_per_mol": 1423.8}
{"substituent": "ethynyl", "molecule": "C#CCNC(=O)NCS(C)(=O)=O", "product": "C#CC[N-]C(=O)NCS(C)(=O)=O", "deprotonation_enthalpy_kj_per_mol": 1424.0}
{"substituent": "methoxycarbonyl", "molecule": "COC(=O)CNC(=O)NCS(C)(=O)=O", "product": "COC(=O)C[N-]C(=O)NCS(C)(=O)=O", "deprotonation_enthalpy_kj_per_mol": 1424.4}
{"substituent": "vinyl", "molecule": "C=CCNC(=O)NCS(C)(=O)=O", "product": "C=CC[N-]C(=O)NCS(C)(=O)=O", "deprotonation_enthalpy_kj_per_mol": 1436.5}
{"substituent": "methoxy", "molecule": "COCNC(=O)NCS(C)(=O)=O", "product": "COC[N-]C(=O)NCS(C)(=O)=O", "deprotonation_enthalpy_kj_per_mol": 1439.3}
{"substituent": "dimethylamino", "molecule": "CN(C)CNC(=O)NCS(C)(=O)=O", "product": "CN(C)C[N-]C(=O)NCS(C)(=O)=O", "deprotonation_enthalpy_kj_per_mol": 1446.2}
{"substituent": "H", "molecule": "CNC(=O)NCS(C)(=O)=O", "product": "C[N-]C(=O)NCS(C)(=O)=O", "deprotonation_enthalpy_kj_per_mol": 1448.8}